Bond dissociation enthalpy by substituent (calculated, isolated molecules, 298.15 K, from a machine-learned potential, ±0.019 eV)

substituent: molecule | product | bond dissociation enthalpy (eV)
bromo: N=C(CBr)C(F)F | [N]=C(CBr)C(F)F + [H] | 4.156
formyl: N=C(CC=O)C(F)F | [N]=C(CC=O)C(F)F + [H] | 4.084
difluoromethyl: N=C(CC(F)F)C(F)F | [N]=C(CC(F)F)C(F)F + [H] | 4.068
H: CC(=N)C(F)F | CC(=[N])C(F)F + [H] | 4.010
4-chlorophenyl: N=C(Cc1ccc(Cl)cc1)C(F)F | [N]=C(Cc1ccc(Cl)cc1)C(F)F + [H] | 4.094
dimethylphosphino: CP(C)CC(=N)C(F)F | CP(C)CC(=[N])C(F)F + [H] | 4.011
mercapto: N=C(CS)C(F)F | [N]=C(CS)C(F)F + [H] | 4.136